Computed conformers (gas phase, atoms numbered as in the SMILES, hydrogens last, from a machine-learned potential, ±0.1 kcal/mol)

C#C[C@]12CC[C@@H](C)[C@@]1(C(F)(F)F)CCN2C(=O)O:

conformer: shape, ΔE (kcal/mol)
- 1: C6-C8-C9-F10 -58°; C14-N15-C16-O17 -169°; N15-C16-O18-H32 178°, 0.00
- 2: C6-C8-C9-F10 -180°; C14-N15-C16-O17 11°; N15-C16-O18-H32 180°, 0.47

C#C[C@]12CC[C@H](N(C)C)[C@@H]1OC2:

- 1: C5-C6-N7-C8 -169°, 0.00
- 2: C5-C6-N7-C8 168°, 5.35
- 3: C5-C6-N7-C8 61°, 6.07

C#C[C@]12CC[C@@H](N(C)C)[C@H]1OC2:

- 1: C5-C6-N7-C8 172°, 0.00
- 2: C5-C6-N7-C8 -74°, 0.70
- 3: C5-C6-N7-C8 62°, 0.78
- 4: C5-C6-N7-C8 -49°, 4.42

C#C[C@]12CC[C@@H](N(C)C)[C@@H]1OC2:

- 1: C5-C6-N7-C8 171°, 0.00
- 2: C5-C6-N7-C8 71°, 2.38
- 3: C5-C6-N7-C8 64°, 3.47